**Reaction enthalpies from bond strengths, calculated (isolated molecules, 298.15 K, bond dissociation enthalpies in kcal/mol, ±0.6 kcal/mol)**

FC(F)(F)c1ccc(CC(Br)Br)cc1 + ClCl → Cl + FC(F)(F)c1ccc(C(Cl)C(Br)Br)cc1; broken H-C in FC(F)(F)c1ccc(CC(Br)Br)cc1 88.6, Cl-Cl in ClCl 57.8; formed H-Cl in Cl 103.0, C-Cl in FC(F)(F)c1ccc(C(Cl)C(Br)Br)cc1 69.3; ΔH 146.4 - 172.3 = -25.9 kcal/mol

O=C(O)c1cc(C(F)(F)F)cc(C2CC2)n1 + CCl → Cc1cc(C(F)(F)F)cc(C2CC2)n1 + O=C(O)Cl; broken C-C in O=C(O)c1cc(C(F)(F)F)cc(C2CC2)n1 101.5, C-Cl in CCl 83.6; formed C-C in Cc1cc(C(F)(F)F)cc(C2CC2)n1 100.5, C-Cl in O=C(O)Cl 84.1; ΔH 185.1 - 184.6 = 0.5 kcal/mol